**Torsional profiles, computed (gas phase, the rest relaxed at each angle, atoms numbered as in the SMILES, hydrogens last, from a machine-learned potential, ±0.004 eV)**

C=CCn1ccc(=O)cc1

| C1-C2-C3-N4 angle (degrees) | torsional energy (eV) |
| --- | --- |
| 0 | 0.000 |
| 30 | 0.060 |
| 60 | 0.151 |
| 90 | 0.096 |
| 120 | 0.035 |
| 150 | 0.073 |
| 180 | 0.128 |
| 210 | 0.073 |
| 240 | 0.035 |
| 270 | 0.096 |
| 300 | 0.151 |
| 330 | 0.060 |

C#CCC(=O)SC

| C2-C3-C4-O5 angle (degrees) | torsional energy (eV) |
| --- | --- |
| 0 | 0.050 |
| 30 | 0.047 |
| 60 | 0.049 |
| 90 | 0.045 |
| 120 | 0.042 |
| 150 | 0.014 |
| 180 | 0.000 |
| 210 | 0.014 |
| 240 | 0.042 |
| 270 | 0.045 |
| 300 | 0.049 |
| 330 | 0.047 |

N#Cc1ccc(/C=N/O)cc1

| C5-C6-C7-N8 angle (degrees) | torsional energy (eV) |
| --- | --- |
| 0 | 0.000 |
| 30 | 0.038 |
| 60 | 0.147 |
| 90 | 0.223 |
| 120 | 0.148 |
| 150 | 0.038 |
| 180 | 0.000 |
| 210 | 0.038 |
| 240 | 0.148 |
| 270 | 0.223 |
| 300 | 0.147 |
| 330 | 0.038 |

CC[C@@H]1CC=CCC1

| C1-C2-C3-C4 angle (degrees) | torsional energy (eV) |
| --- | --- |
| 0 | 0.224 |
| 30 | 0.141 |
| 60 | 0.046 |
| 90 | 0.090 |
| 120 | 0.216 |
| 150 | 0.129 |
| 180 | 0.015 |
| 210 | 0.037 |
| 240 | 0.123 |
| 270 | 0.067 |
| 300 | 0.000 |
| 330 | 0.091 |